Reaction thermochemistry, calculated (gas phase, 298.15 K, ±4 kJ/mol)

reaction,ΔH (kJ/mol)
Cc1ccc(-c2ccc(Br)[nH]2)cc1 + chlorine (ClCl) = Cc1ccc(-c2ccc(Br)[nH]2)c(Cl)c1 + hydrogen chloride (Cl),-120
Cc1ccc(-c2ccc(Br)[nH]2)cc1 + chlorine (ClCl) = ClCc1ccc(-c2ccc(Br)[nH]2)cc1 + hydrogen chloride (Cl),-114
CP(CNCCN)C1Cc2c[nH]c(Cl)c2C1B(O)O + methane (C) = CCNCP(C)C1Cc2c[nH]c(Cl)c2C1B(O)O + methylamine (CN),24
CP(CNCCN)C1Cc2c[nH]c(Cl)c2C1B(O)O + nitric acid (O[N+](=O)[O-]) = CP(CNCCN)C1Cc2c([N+](=O)[O-])[nH]c(Cl)c2C1B(O)O + water (O),-129